# Reaction enthalpies from bond strengths, calculated (isolated molecules, 298.15 K, bond dissociation enthalpies in kJ/mol, machine-learned potential, ±3 kJ/mol)

CC(C)COc1cccc(C(F)(F)F)c1 + ClCl -> CC(C)C(Cl)Oc1cccc(C(F)(F)F)c1 + Cl
Broken: C-H in CC(C)COc1cccc(C(F)(F)F)c1 406.8, Cl-Cl in ClCl 242.0
Formed: C-Cl in CC(C)C(Cl)Oc1cccc(C(F)(F)F)c1 351.0, H-Cl in Cl 431.1
ΔH = 648.8 - 782.1 = -133.3 kJ/mol